**Conformers (calculated, gas phase, atoms numbered as in the SMILES, hydrogens last, machine-learned potential, ±0.1 kcal/mol)**

C1CC[C@@H]2CCCO[C@H]2CC1

conformer: shape, energy above the lowest (kcal/mol)
1: C3 on C4 equatorial; C10 on C9 equatorial, 0.00
2: C3 on C4 equatorial; C10 on C9 equatorial, 3.42
3: differs in other angles, 4.46
4: differs in other angles, 5.65

C1CO[C@@H]2SCNC[C@H]2C1

1: S5 on C4 equatorial; C8 on C9 equatorial; O3 on C4 equatorial; C10 on C9 equatorial, 0.00
2: S5 on C4 equatorial; C8 on C9 equatorial; O3 on C4 equatorial; C10 on C9 equatorial, 3.00
3: differs in other angles, 4.80
4: differs in other angles, 4.89
5: differs in other angles, 7.99

CC(=O)c1sc(C#N)c2c1CCC2

1: C1-C2-C4-S5 1°, 0.00
2: C1-C2-C4-S5 180°, 0.18

NC(=O)c1nccnc1F

1: H11-N1-C2-O3 0°; N1-C2-C4-N5 0°, 0.00
2: H11-N1-C2-O3 0°; N1-C2-C4-N5 180°, 3.57